**Reaction enthalpies from bond strengths (computed, isolated molecules, 298.15 K, bond dissociation enthalpies in kJ/mol, machine-learned potential, ±2 kJ/mol)**

O=[N+]([O-])C1C=C1 + C (methane) → C[N+](=O)[O-] (nitromethane) + C1=CC1
Broken: N-C in O=[N+]([O-])C1C=C1 281.5, C-H in C (methane) 438.0
Formed: N-C in C[N+](=O)[O-] (nitromethane) 253.2, C-H in C1=CC1 418.9
ΔH = 719.5 - 672.1 = 47.4 kJ/mol

O=[N+]([O-])C1C=C1CCO + [H][H] (hydrogen) → OCCC1=CC1 + O=[NH+][O-]
Broken: C-N in O=[N+]([O-])C1C=C1CCO 292.8, H-H in [H][H] (hydrogen) 435.4
Formed: C-H in OCCC1=CC1 413.3, N-H in O=[NH+][O-] 294.5
ΔH = 728.2 - 707.8 = 20.4 kJ/mol

O=[N+]([O-])c1ccc(C2C=C2)cc1 + CCl (chloromethane) → CC1=CC1c1ccc([N+](=O)[O-])cc1 + Cl (hydrogen chloride)
Broken: C-H in O=[N+]([O-])c1ccc(C2C=C2)cc1 435.8, C-Cl in CCl (chloromethane) 349.7
Formed: C-C in CC1=CC1c1ccc([N+](=O)[O-])cc1 423.6, H-Cl in Cl (hydrogen chloride) 431.1
ΔH = 785.5 - 854.7 = -69.2 kJ/mol